Bond strengths (computed, isolated molecules, 298.15 K, some bonds left out, machine-learned potential, ±2 kJ/mol):

O=[N+]([O-])C1CCN(C(F)(F)F)CC1:

bond  radicals formed                                          bond dissociation enthalpy (kJ/mol)
C-F   O=[N+]([O-])C1CCN([C](F)F)CC1 + fluorine atom ([F])      524
C-H   O=[N+]([O-])C1[CH]CN(C(F)(F)F)CC1 + hydrogen atom ([H])  430
C-H   O=[N+]([O-])C1C[CH]N(C(F)(F)F)CC1 + hydrogen atom ([H])  407
C-N   O=[N+]([O-])C1CC[N]CC1 + F[C](F)F                        407
C-N   O=[N+][O-] + FC(F)(F)N1CC[CH]CC1                         257

O=[N+]([O-])C1CCN(Cl)CC1:

bond  radicals formed                                    bond dissociation enthalpy (kJ/mol)
C-H   O=[N+]([O-])C1[CH]CN(Cl)CC1 + hydrogen atom ([H])  424
C-H   O=[N+]([O-])[C]1CCN(Cl)CC1 + hydrogen atom ([H])   395
C-N   O=[N+][O-] + ClN1CC[CH]CC1                         257
Cl-N  O=[N+]([O-])C1CC[N]CC1 + chlorine atom ([Cl])      248

O=[N+]([O-])C1CCN(F)CC1:

bond  radicals formed                                   bond dissociation enthalpy (kJ/mol)
C-H   O=[N+]([O-])C1[CH]CN(F)CC1 + hydrogen atom ([H])  418
C-H   O=[N+]([O-])[C]1CCN(F)CC1 + hydrogen atom ([H])   392
F-N   O=[N+]([O-])C1CC[N]CC1 + fluorine atom ([F])      298
C-N   O=[N+][O-] + FN1CC[CH]CC1                         253